**Isomers of C60 with a closed shell (machine-learned potential, ±0.17 eV), computed**

cage: C60 no. 811, C60 no. 1350, C60 no. 1379, C60 no. 1189, C60 no. 225, C60 no. 1112, C60 no. 785, C60 no. 607, C60 no. 506, C60 no. 754, C60 no. 462, C60 no. 825, C60 no. 48, C60 no. 35, C60 no. 1784, C60 no. 756, C60 no. 91, C60 no. 1352, C60 no. 430, C60 no. 845
pairs of pentagons that share an edge: 8, 7, 8, 8, 9, 8, 7, 10, 11, 8, 10, 9, 12, 12, 6, 8, 11, 9, 8, 9
roundness (shortest over longest axis): 0.75, 0.81, 0.58, 0.63, 0.61, 0.70, 0.74, 0.72, 0.60, 0.69, 0.55, 0.68, 0.52, 0.57, 0.67, 0.74, 0.58, 0.75, 0.67, 0.79
energy above the lowest C60 cage with a closed shell (eV): 7.26, 6.86, 9.85, 8.60, 9.12, 7.62, 6.48, 9.38, 10.88, 7.82, 12.35, 9.70, 12.89, 11.22, 8.32, 7.62, 10.73, 8.61, 7.57, 8.39